## Weakest bonds (computed, gas phase, 298.15 K, machine-learned potential, ±2 kJ/mol)

molecule	weakest bond	bond dissociation enthalpy (kJ/mol)
OOC1CCCC1Cc1ccccc1	O-O	183.8
O=[N+]([O-])OCB(O)O	N-O	163.7